## Conformers (calculated, gas phase, atoms numbered as in the SMILES, hydrogens last, ±0.1 kcal/mol)

### C[Si](C)(C)[C@H]1C(=O)N[C@H]1[C@H]1CO1

conformer: shape | energy above the lowest (kcal/mol)
1: C1-Si2-C5-C6 -163°; N8-C9-C10-C11 -155° | 0.00
2: C1-Si2-C5-C6 89°; N8-C9-C10-C11 -24° | 0.71

### C[Si](C)(C[C@H](O)[C@H]1CCSC1)c1cccc(C=O)c1

1: C1-Si2-C4-C5 -162°; Si2-C4-C5-O6 -55°; C4-C5-O6-H29 -170°; C4-C5-C7-C8 70°; C1-Si2-C12-C13 -168° | 0.00
2: C1-Si2-C4-C5 82°; Si2-C4-C5-O6 -52°; C4-C5-O6-H29 -171°; C4-C5-C7-C8 70°; C1-Si2-C12-C13 -178° | 0.68
3: C1-Si2-C4-C5 77°; Si2-C4-C5-O6 -52°; C4-C5-O6-H29 -61°; C4-C5-C7-C8 -176°; C1-Si2-C12-C13 129° | 0.80
4: C1-Si2-C4-C5 -161°; Si2-C4-C5-O6 -48°; C4-C5-O6-H29 -55°; C4-C5-C7-C8 -178°; C1-Si2-C12-C13 -28° | 0.98
5: C1-Si2-C4-C5 -58°; Si2-C4-C5-O6 55°; C4-C5-O6-H29 56°; C4-C5-C7-C8 -179°; C1-Si2-C12-C13 -168° | 1.52

### CSCNS(=O)(=O)CC#N

1: C1-S2-C3-N4 -68°; S2-C3-N4-S5 -79°; C3-N4-S5-O6 -172°; N4-S5-C8-C9 51° | 0.00
2: C1-S2-C3-N4 69°; S2-C3-N4-S5 -170°; C3-N4-S5-O6 -146°; N4-S5-C8-C9 -54° | 1.72
3: C1-S2-C3-N4 67°; S2-C3-N4-S5 -142°; C3-N4-S5-O6 41°; N4-S5-C8-C9 -52° | 2.16
4: C1-S2-C3-N4 175°; S2-C3-N4-S5 -84°; C3-N4-S5-O6 -169°; N4-S5-C8-C9 55° | 2.84
5: C1-S2-C3-N4 -65°; S2-C3-N4-S5 154°; C3-N4-S5-O6 152°; N4-S5-C8-C9 -56° | 2.90

### O=S(=O)(CCCC[C@H]1CCCC[C@H]2N[C@H]12)c1ccc(S)nc1

1: O1-S2-C4-C5 170°; S2-C4-C5-C6 -95°; C4-C5-C6-C7 170°; C5-C6-C7-C8 178°; C6-C7-C8-C9 63° | 0.00
2: O1-S2-C4-C5 -53°; S2-C4-C5-C6 -61°; C4-C5-C6-C7 -54°; C5-C6-C7-C8 -174°; C6-C7-C8-C9 -175° | 1.30
3: O1-S2-C4-C5 -67°; S2-C4-C5-C6 175°; C4-C5-C6-C7 174°; C5-C6-C7-C8 56°; C6-C7-C8-C9 58° | 1.36
4: O1-S2-C4-C5 178°; S2-C4-C5-C6 -179°; C4-C5-C6-C7 -65°; C5-C6-C7-C8 -179°; C6-C7-C8-C9 65° | 1.72
5: O1-S2-C4-C5 50°; S2-C4-C5-C6 176°; C4-C5-C6-C7 177°; C5-C6-C7-C8 52°; C6-C7-C8-C9 60° | 1.73